Electron affinities of radicals (calculated, isolated molecules, 298.15 K, ±2 kJ/mol)

| radical | anion | electron affinity (kJ/mol) |
| --- | --- | --- |
| [N-]=[N+]=Cc1ccc(C[O])cc1 | [N-]=[N+]=Cc1ccc(C[O-])cc1 | 217.3 |